Calculated effects of one substituent (isolated molecules, 298.15 K, ±0.5 kcal/mol):

Bond dissociation enthalpy:

substituent      molecule                      product                                bond dissociation enthalpy (kcal/mol)
4-methylphenyl   Cc1ccc(CSC(=O)CC(C)(C)C)cc1   [CH2]c1ccc(C)cc1 + CC(C)(C)CC(=O)[S]   66.4
4-methoxyphenyl  COc1ccc(CSC(=O)CC(C)(C)C)cc1  [CH2]c1ccc(OC)cc1 + CC(C)(C)CC(=O)[S]  66.4
carboxy          CC(C)(C)CC(=O)SCC(=O)O        CC(C)(C)CC(=O)[S] + [CH2]C(=O)O        72.4
methylsulfinyl   CS(=O)CSC(=O)CC(C)(C)C        [CH2]S(C)=O + CC(C)(C)CC(=O)[S]        77.1
H                CSC(=O)CC(C)(C)C              [CH3] + CC(C)(C)CC(=O)[S]              77.6
methyl           CCSC(=O)CC(C)(C)C             [CH2]C + CC(C)(C)CC(=O)[S]             77.6
difluoromethyl   CC(C)(C)CC(=O)SCC(F)F         CC(C)(C)CC(=O)[S] + [CH2]C(F)F         78.9

substituent     molecule                          product                                  bond dissociation enthalpy (kcal/mol)
ethynyl         C#CCC(=O)CO[N+](=O)[O-]           C#C[CH2] + O=[C]CO[N+](=O)[O-]           73.1
cyano           N#CCC(=O)CO[N+](=O)[O-]           [CH2]C#N + O=[C]CO[N+](=O)[O-]           75.0
nitro           O=C(CO[N+](=O)[O-])C[N+](=O)[O-]  O=[C]CO[N+](=O)[O-] + [CH2][N+](=O)[O-]  79.9
methoxy         COCC(=O)CO[N+](=O)[O-]            [CH2]OC + O=[C]CO[N+](=O)[O-]            81.1
hydroxy         O=C(CO)CO[N+](=O)[O-]             O=[C]CO[N+](=O)[O-] + [CH2]O             82.5
H               CC(=O)CO[N+](=O)[O-]              [CH3] + O=[C]CO[N+](=O)[O-]              86.1
benzyl          O=C(CCc1ccccc1)CO[N+](=O)[O-]     O=[C]CO[N+](=O)[O-] + [CH2]Cc1ccccc1     86.8
methylsulfonyl  CS(=O)(=O)CC(=O)CO[N+](=O)[O-]    [CH2]S(C)(=O)=O + O=[C]CO[N+](=O)[O-]    86.8

Proton affinity:

substituent     molecule               product                     proton affinity (kcal/mol)
cyano           N#CC(N)(C#N)CCl        N#CC([NH3+])(C#N)CCl        186.8
difluoromethyl  N#CC(N)(CCl)C(F)F      N#CC([NH3+])(CCl)C(F)F      195.9
H               N#CC(N)CCl             N#CC([NH3+])CCl             199.1
chloromethyl    N#CC(N)(CCl)CCl        N#CC([NH3+])(CCl)CCl        201.2
methyl          CC(N)(C#N)CCl          CC([NH3+])(C#N)CCl          202.4
phenoxy         N#CC(N)(CCl)Oc1ccccc1  N#CC([NH3+])(CCl)Oc1ccccc1  203.1